Calculated positions (bohr), a molecule relaxed and distorted. Atoms in the order of the SMILES, hydrogens last

CC(=[N+]=[N-])[S@](C)=O

Relaxed:
{"atoms": ["C", "C", "N", "N", "S", "C", "O", "H", "H", "H", "H", "H", "H"],
 "positions": [[-2.389, 1.66, 0.312], [-1.118, -0.808, 0.888], [-2.073, -2.36, 2.537], [-2.868, -3.701, 4.016], [1.163, -2.178, -1.126], [3.471, 0.297, -0.844], [0.227, -2.0, -3.754], [-1.413, 3.256, 1.172], [-4.333, 1.647, 0.982], [-2.423, 1.915, -1.731], [2.617, 2.074, -1.431], [5.005, -0.192, -2.117], [4.137, 0.392, 1.098]]}

0.0100 hartree higher:
{"atoms": ["C", "C", "N", "N", "S", "C", "O", "H", "H", "H", "H", "H", "H"],
 "positions": [[-2.415, 1.736, 0.329], [-1.079, -0.846, 0.904], [-2.114, -2.392, 2.543], [-2.847, -3.655, 4.009], [1.154, -2.139, -1.177], [3.511, 0.308, -0.835], [0.174, -2.036, -3.807], [-1.425, 3.2, 1.224], [-4.341, 1.585, 0.966], [-2.478, 1.997, -1.648], [2.645, 2.012, -1.435], [5.053, -0.173, -2.058], [4.159, 0.381, 1.107]]}